Proton affinities of C=CC1CCC(=O)C(N(C)C)C1 (computed, gas phase, 298.15 K, ±0.02 eV)

{"ion_formed": "C=CC1CCC(=O)C([NH+](C)C)C1", "atom": "N", "proton_affinity_ev": 10.113}